**Electron affinities of radicals (calculated, gas phase, 298.15 K, machine-learned potential, ±0.5 kcal/mol)**

radical: anion | electron affinity (kcal/mol)
CC[C](O)C(=O)OC: CC[C-](O)C(=O)OC | 25.4
C=C[C](C#N)OCC=COC(C)=O: C=C[C-](C#N)OCC=COC(C)=O | 35.8
C=C([O])CN(C)C: C=C([O-])CN(C)C | 43.4
COC(=O)[CH]NC(=O)CC(N)=O: COC(=O)[CH-]NC(=O)CC(N)=O | 46.9
[CH2]C(=O)c1nc(N)c[nH]1: [CH2-]C(=O)c1nc(N)c[nH]1 | 49.7
[CH2]S(=O)C(C)=S: [CH2-]S(=O)C(C)=S | 51.8
CCC([O])C(=O)OC: CCC([O-])C(=O)OC | 56.2
[CH2]C(=O)OC=CCOC(C#N)C=C: C=CC(C#N)OCC=COC([CH2-])=O | 58.5
CC(=O)C1=NC(N)=C[N]1: CC(=O)c1nc(N)c[n-]1 | 58.8
COC(=O)CNC(=O)[CH]C(N)=O: COC(=O)CNC(=O)[CH-]C(N)=O | 60.0
[C]#Cc1ccoc1Br: [C-]#Cc1ccoc1Br | 74.3
C=Cc1cccc2c1[N]C(C#N)=C2: C=Cc1cccc2cc(C#N)[n-]c12 | 75.6
[C]#CC1CCCC(C(=O)OC)O1: [C-]#CC1CCCC(C(=O)OC)O1 | 78.2
COC(=O)C[N]C(=O)CC(N)=O: COC(=O)C[N-]C(=O)CC(N)=O | 81.0
COC(=O)CNC(=O)CC([NH])=O: COC(=O)CNC(=O)CC([NH-])=O | 81.5
COC(=O)c1cnc(C([O])=O)nc1: COC(=O)c1cnc(C(=O)[O-])nc1 | 88.8
C=Cc1cc(C([O])=O)cc(Br)n1: C=Cc1cc(C(=O)[O-])cc(Br)n1 | 96.4